# Torsional profiles (calculated, isolated molecules, the rest relaxed at each angle, atoms numbered as in the SMILES, hydrogens last, ±0.4 kJ/mol)

## c1cc([C@@H]2CC[C@@H]2C2CCC2)ccn1

| C2-C3-C4-C5 angle (degrees) | energy (kJ/mol) |
| --- | --- |
| -150 | 1 |
| -120 | 8 |
| -90 | 18 |
| -60 | 17 |
| -30 | 5 |
| 0 | 1 |
| 30 | 1 |
| 60 | 9 |
| 90 | 18 |
| 120 | 18 |
| 150 | 6 |
| 180 | 1 |

## CC(=O)C[N+](=O)[O-]

| C2-C4-N5-O6 angle (degrees) | energy (kJ/mol) |
| --- | --- |
| -150 | 5 |
| -120 | 2 |
| -90 | 0 |
| -60 | 2 |
| -30 | 5 |
| 0 | 7 |
| 30 | 5 |
| 60 | 2 |
| 90 | 0 |
| 120 | 2 |
| 150 | 5 |
| 180 | 8 |